Reaction enthalpies from bond strengths, calculated (gas phase, 298.15 K, bond dissociation enthalpies in kJ/mol, ±3 kJ/mol)

CCc1c(N)cccc1O + Cl -> CCc1c(O)cccc1Cl + N
Broken: C-N in CCc1c(N)cccc1O 433.9, Cl-H in Cl 431.1
Formed: C-Cl in CCc1c(O)cccc1Cl 405.1, N-H in N 448.6
ΔH = 865.0 - 853.7 = 11.3 kJ/mol

CCc1c(OC)cccc1-c1ccccc1 + ClCl -> Cl + COc1cccc(-c2ccccc2)c1C(C)Cl
Broken: H-C in CCc1c(OC)cccc1-c1ccccc1 375.2, Cl-Cl in ClCl 242.0
Formed: H-Cl in Cl 431.1, C-Cl in COc1cccc(-c2ccccc2)c1C(C)Cl 307.6
ΔH = 617.2 - 738.7 = -121.5 kJ/mol

CCc1c([N+](=O)[O-])cccc1S(C)(=O)=O + OO -> CS(=O)(=O)c1cccc([N+](=O)[O-])c1O + CCO
Broken: C-C in CCc1c([N+](=O)[O-])cccc1S(C)(=O)=O 428.2, O-O in OO 209.5
Formed: C-O in CS(=O)(=O)c1cccc([N+](=O)[O-])c1O 492.5, C-O in CCO 392.7
ΔH = 637.7 - 885.2 = -247.5 kJ/mol

CCc1cccc(C(N)=O)c1C(N)=O + CCl -> C + NC(=O)c1cccc(CCCl)c1C(N)=O
Broken: H-C in CCc1cccc(C(N)=O)c1C(N)=O 425.9, C-Cl in CCl 349.7
Formed: H-C in C 438.0, C-Cl in NC(=O)c1cccc(CCCl)c1C(N)=O 357.2
ΔH = 775.6 - 795.2 = -19.6 kJ/mol